Enthalpies of isomers of C11H18O (calculated, gas phase, 298.15 K, ±0.01 eV)

| isomer | enthalpy above the lowest of these (eV) |
| --- | --- |
| C=C/C=C(/C(=O)C(C)C)C(C)C | 0.000 |
| C=C/C=C(\C(=O)C(C)C)C(C)C | 0.072 |